Enthalpies of isomers, computed (gas phase, 298.15 K)

C14H17NO (±0.03 eV)

isomer,enthalpy above the lowest of these (eV)
O=C(CC1CC1)Nc1cccc(C2CC2)c1,2.066
COc1ccc(-c2ccc(C(C)C)[nH]2)cc1,1.164
CC(=O)c1cc2cccc(C(C)(C)C)c2[nH]1,0.208
CC(=O)c1cccc2cc(C(C)(C)C)[nH]c12,0.000

C9H10NO4P (±0.03 eV)

isomer,enthalpy above the lowest of these (eV)
CC(=O)O[P@H]Cc1ccc([N+](=O)[O-])cc1,5.076
CP(C)c1ccc(C(=O)O)nc1C(=O)O,2.068
CO[P@](=O)(O)OCc1ccc(C#N)cc1,0.000

C9H14OS (±0.009 eV)

isomer,enthalpy above the lowest of these (eV)
CS[C@H]1CCC=C[C@H]1C(C)=O,0.041
CS[C@H]1CCC=C[C@@H]1C(C)=O,0.000

C5H8N4O2 (±0.009 eV)

isomer,enthalpy above the lowest of these (eV)
OCC/C(=N\O)n1nccn1,0.081
OCC/C(=N/O)n1nccn1,0.000